**Deprotonation enthalpies of O=C(O)CC=CO (calculated, gas phase, 298.15 K, ±1.8 kJ/mol)**

| ion formed | atom | deprotonation enthalpy (kJ/mol) |
| --- | --- | --- |
| O=C([O-])CC=CO | O | 1385.0 |
| O=C(O)CC=C[O-] | O | 1388.0 |
| O=C(O)[CH-]C=CO | C | 1461.0 |